**Vibrations (computed, isolated molecules, harmonic)**

COc1ccc(C=C=CCc2cccs2)cc1, C15H14OS:

Vibrational wavenumbers, cm⁻¹: 18, 22, 29, 39, 66, 87, 133, 169, 214, 224, 265, 283, 316, 341, 390, 410, 430, 473, 496, 520, 534, 576, 600, 627, 650, 674, 708, 724, 759, 763, 779, 824, 837, 847, 851, 870, 897, 912, 920, 948, 982, 1023, 1030, 1060, 1082, 1097, 1123, 1133, 1171, 1183, 1193, 1213, 1213, 1226, 1263, 1281, 1301, 1317, 1338, 1353, 1395, 1438, 1472, 1478, 1481, 1484, 1506, 1518, 1555, 1579, 1628, 1662, 2011, 3021, 3041, 3089, 3090, 3135, 3140, 3159, 3175, 3180, 3204, 3205, 3220, 3223, 3254
Zero-point energy: 154.6 kcal/mol
Entropy at 298.15 K (vibrations below 60 cm^-1 counted as 60): 536.2 J/(mol K)
Rotational constants (GHz): 2.007, 0.117, 0.112

COc1ccc(CC=C=CCCO)cc1, C13H16O2:

Vibrational wavenumbers, cm⁻¹: 17, 29, 42, 61, 79, 110, 148, 168, 219, 232, 266, 292, 315, 338, 382, 401, 424, 428, 435, 521, 526, 615, 645, 664, 682, 723, 770, 821, 825, 839, 862, 884, 918, 924, 949, 954, 976, 1001, 1032, 1070, 1084, 1099, 1125, 1148, 1183, 1194, 1199, 1209, 1214, 1237, 1247, 1288, 1292, 1335, 1351, 1354, 1379, 1401, 1431, 1452, 1454, 1473, 1480, 1489, 1506, 1511, 1518, 1558, 1631, 1666, 2019, 3020, 3022, 3028, 3030, 3068, 3070, 3088, 3104, 3127, 3138, 3157, 3169, 3172, 3204, 3218, 3813
Zero-point energy: 163.7 kcal/mol
Entropy at 298.15 K (vibrations below 60 cm^-1 counted as 60): 519.8 J/(mol K)
Rotational constants (GHz): 0.910, 0.350, 0.309

COc1ccc(CC=C=CF)cc1, C11H11FO:

Vibrational wavenumbers, cm⁻¹: 21, 25, 75, 110, 118, 189, 192, 231, 264, 314, 338, 366, 423, 456, 505, 536, 563, 616, 646, 724, 744, 791, 823, 839, 852, 874, 924, 944, 981, 1011, 1032, 1074, 1084, 1127, 1183, 1186, 1196, 1203, 1214, 1228, 1283, 1303, 1338, 1340, 1360, 1452, 1456, 1480, 1485, 1506, 1518, 1554, 1631, 1665, 2037, 3020, 3045, 3088, 3096, 3139, 3158, 3172, 3175, 3206, 3219, 3225
Zero-point energy: 120.0 kcal/mol
Entropy at 298.15 K (vibrations below 60 cm^-1 counted as 60): 465.0 J/(mol K)
Rotational constants (GHz): 2.123, 0.300, 0.270

COc1ccc(CC=C=Cc2cccs2)cc1, C15H14OS:

Vibrational wavenumbers, cm⁻¹: 13, 25, 39, 56, 66, 97, 140, 156, 218, 234, 269, 285, 316, 339, 368, 423, 436, 460, 503, 517, 548, 563, 585, 646, 654, 673, 706, 723, 736, 765, 788, 822, 836, 841, 857, 871, 890, 913, 919, 944, 980, 1022, 1031, 1061, 1084, 1098, 1120, 1127, 1183, 1191, 1195, 1214, 1222, 1230, 1242, 1282, 1296, 1325, 1337, 1357, 1377, 1442, 1453, 1479, 1485, 1488, 1506, 1518, 1554, 1576, 1631, 1665, 2010, 3020, 3043, 3087, 3095, 3135, 3149, 3157, 3171, 3173, 3203, 3209, 3219, 3225, 3255
Zero-point energy: 154.6 kcal/mol
Entropy at 298.15 K (vibrations below 60 cm^-1 counted as 60): 535.6 J/(mol K)
Rotational constants (GHz): 0.867, 0.185, 0.156

CP(C)C=C=CCCC#N, C8H12NP:

Vibrational wavenumbers, cm⁻¹: 32, 45, 60, 97, 110, 175, 186, 196, 207, 254, 281, 303, 356, 375, 477, 519, 645, 676, 678, 718, 739, 779, 826, 882, 887, 912, 919, 962, 966, 1042, 1067, 1136, 1202, 1238, 1287, 1314, 1319, 1329, 1393, 1416, 1462, 1463, 1473, 1476, 1478, 1496, 2002, 2297, 3027, 3030, 3043, 3065, 3078, 3113, 3118, 3118, 3126, 3131, 3134, 3146
Zero-point energy: 111.9 kcal/mol
Entropy at 298.15 K (vibrations below 60 cm^-1 counted as 60): 470.7 J/(mol K)
Rotational constants (GHz): 1.900, 0.501, 0.450

CP(C)CC=C=CC(F)F, C7H11F2P:

Vibrational wavenumbers, cm⁻¹: 29, 35, 45, 94, 129, 179, 191, 206, 232, 249, 292, 307, 410, 448, 500, 556, 609, 674, 712, 732, 782, 806, 837, 890, 899, 926, 966, 1007, 1082, 1087, 1129, 1158, 1172, 1218, 1284, 1315, 1330, 1374, 1384, 1456, 1465, 1468, 1476, 1480, 1486, 2031, 3024, 3026, 3030, 3089, 3114, 3114, 3114, 3128, 3130, 3153, 3174
Zero-point energy: 103.3 kcal/mol
Entropy at 298.15 K (vibrations below 60 cm^-1 counted as 60): 465.7 J/(mol K)
Rotational constants (GHz): 2.297, 0.427, 0.395